Effects of one substituent (calculated, isolated molecules, 298.15 K, ±2 kJ/mol):

Bond dissociation enthalpy

substituent        molecule                     product                               bond dissociation enthalpy (kJ/mol)
silyl              O=CN(C[SiH3])CCC(=O)O        O=CN([CH][SiH3])CCC(=O)O + [H]        360
4-chlorophenyl     O=CN(CCC(=O)O)Cc1ccc(Cl)cc1  O=CN([CH]c1ccc(Cl)cc1)CCC(=O)O + [H]  368
methoxycarbonyl    COC(=O)CN(C=O)CCC(=O)O       COC(=O)[CH]N(C=O)CCC(=O)O + [H]       375
dimethylphosphino  CP(C)CN(C=O)CCC(=O)O         CP(C)[CH]N(C=O)CCC(=O)O + [H]         381
H                  CN(C=O)CCC(=O)O              [CH2]N(C=O)CCC(=O)O + [H]             394
trifluoromethyl    O=CN(CCC(=O)O)CC(F)(F)F      O=CN([CH]C(F)(F)F)CCC(=O)O + [H]      398
chloro             O=CN(CCl)CCC(=O)O            O=CN([CH]Cl)CCC(=O)O + [H]            403
difluoromethyl     O=CN(CCC(=O)O)CC(F)F         O=CN([CH]C(F)F)CCC(=O)O + [H]         409
tert-butyl         CC(C)(C)CN(C=O)CCC(=O)O      CC(C)(C)[CH]N(C=O)CCC(=O)O + [H]      415

substituent      molecule                  product                         bond dissociation enthalpy (kJ/mol)
nitro            N#CCOC(=O)NC[N+](=O)[O-]  N#CCO[C]=O + [NH]C[N+](=O)[O-]  430
ethynyl          C#CCNC(=O)OCC#N           C#CC[NH] + N#CCO[C]=O           433
bromo            N#CCOC(=O)NCBr            N#CCO[C]=O + [NH]CBr            434
hydroxymethyl    N#CCOC(=O)NCCO            N#CCO[C]=O + [NH]CCO            436
H                CNC(=O)OCC#N              C[NH] + N#CCO[C]=O              436
trifluoromethyl  N#CCOC(=O)NCC(F)(F)F      N#CCO[C]=O + [NH]CC(F)(F)F      436
vinyl            C=CCNC(=O)OCC#N           C=CC[NH] + N#CCO[C]=O           438
formyl           N#CCOC(=O)NCC=O           N#CCO[C]=O + [NH]CC=O           438
cyclopropyl      N#CCOC(=O)NCC1CC1         N#CCO[C]=O + [NH]CC1CC1         438
methylthio       CSCNC(=O)OCC#N            CSC[NH] + N#CCO[C]=O            438
isopropyl        CC(C)CNC(=O)OCC#N         CC(C)C[NH] + N#CCO[C]=O         438
amino            N#CCOC(=O)NCN             N#CCO[C]=O + [NH]CN             439
methylsulfonyl   CS(=O)(=O)CNC(=O)OCC#N    CS(=O)(=O)C[NH] + N#CCO[C]=O    439
phenyl           N#CCOC(=O)NCc1ccccc1      N#CCO[C]=O + [NH]Cc1ccccc1      439
hydroxy          N#CCOC(=O)NCO             N#CCO[C]=O + [NH]CO             439
aminomethyl      N#CCOC(=O)NCCN            N#CCO[C]=O + [NH]CCN            440
methoxy          COCNC(=O)OCC#N            COC[NH] + N#CCO[C]=O            441
dimethylamino    CN(C)CNC(=O)OCC#N         CN(C)C[NH] + N#CCO[C]=O         441
acetoxy          CC(=O)OCNC(=O)OCC#N       CC(=O)OC[NH] + N#CCO[C]=O       445
acetamido        CC(=O)NCNC(=O)OCC#N       CC(=O)NC[NH] + N#CCO[C]=O       448

Proton affinity

substituent      molecule                         product                              proton affinity (kJ/mol)
H                CC(=O)OCCC(F)(F)F                CC(=[OH+])OCCC(F)(F)F                816
methyl           CC(=O)OC(C)CC(F)(F)F             CC(=[OH+])OC(C)CC(F)(F)F             829
2-thienyl        CC(=O)OC(CC(F)(F)F)c1cccs1       CC(=[OH+])OC(CC(F)(F)F)c1cccs1       834
methoxycarbonyl  COC(=O)C(CC(F)(F)F)OC(C)=O       COC(=O)C(CC(F)(F)F)OC(C)=[OH+]       834
cyclopropyl      CC(=O)OC(CC(F)(F)F)C1CC1         CC(=[OH+])OC(CC(F)(F)F)C1CC1         837
4-methoxyphenyl  COc1ccc(C(CC(F)(F)F)OC(C)=O)cc1  COc1ccc(C(CC(F)(F)F)OC(C)=[OH+])cc1  850